Calculated reaction energies (gas phase, 298.15 K, ±3 kJ/mol)

| reaction | ΔH (kJ/mol) | ΔG (kJ/mol) | log10 K |
| --- | --- | --- | --- |
| CCC(=O)OC + chlorine (ClCl) ⇌ COC(=O)C(C)Cl + hydrogen chloride (Cl) | -110.3 | -107.1 | 18.8 |
| CCC(=O)OC + methane (C) ⇌ propane (CCC) + methyl formate (COC=O) | 41.4 | 36.5 | -6.4 |
| CCC(=O)OC + water (O) ⇌ propionic acid (CCC(=O)O) + methanol (CO) | 19.7 | 14.7 | -2.6 |
| CCC(=O)OC + chlorine (ClCl) ⇌ COC(=O)CCCl + hydrogen chloride (Cl) | -115.5 | -114.2 | 20.0 |
| NCCOc1cccc(O)c1 + chlorine (ClCl) ⇌ NCCOc1cc(O)cc(Cl)c1 + hydrogen chloride (Cl) | -121.9 | -119.7 | 21.0 |
| NCCOc1cccc(O)c1 + chlorine (ClCl) ⇌ NCCOc1cc(O)ccc1Cl + hydrogen chloride (Cl) | -115.9 | -113.6 | 19.9 |
| NCCOc1cccc(O)c1 + methane (C) ⇌ CCOc1cccc(O)c1 + methylamine (CN) | 20.4 | 11.9 | -2.1 |
| NCCOc1cccc(O)c1 + nitric acid (O[N+](=O)[O-]) ⇌ NCCOc1ccc([N+](=O)[O-])c(O)c1 + water (O) | -149.7 | -140.5 | 24.6 |
| NCc1ccc2ccc(CO)cc2n1 + chlorine (ClCl) ⇌ NCc1nc2cc(CO)ccc2cc1Cl + hydrogen chloride (Cl) | -120.7 | -118.0 | 20.7 |
| NCc1ccc2ccc(CO)cc2n1 + chlorine (ClCl) ⇌ NC(Cl)c1ccc2ccc(CO)cc2n1 + hydrogen chloride (Cl) | -145.5 | -140.5 | 24.6 |
| NCc1ccc2ccc(CO)cc2n1 + nitric acid (O[N+](=O)[O-]) ⇌ NCc1cc([N+](=O)[O-])c2ccc(CO)cc2n1 + water (O) | -105.6 | -100.1 | 17.5 |
| NCc1ccc2ccc(CO)cc2n1 + nitric acid (O[N+](=O)[O-]) ⇌ NCc1ccc2cc([N+](=O)[O-])c(CO)cc2n1 + water (O) | -120.5 | -111.6 | 19.5 |